Acidities, calculated (isolated molecules, 298.15 K, ±2 kJ/mol)

**CC(=O)NC(N)C(=O)NCF**

ion formed	atom	deprotonation enthalpy (kJ/mol)
CC(=O)[N-]C(N)C(=O)NCF	N	1434
CC(=O)NC(N)C(=O)[N-]CF	N	1452
[CH2-]C(=O)NC(N)C(=O)NCF	C	1510
CC(=O)N[C-](N)C(=O)NCF	C	1511
CC(=O)NC([NH-])C(=O)NCF	N	1530

**CSc1cc2cccc(N(C)C)c2[nH]1**

ion formed	atom	deprotonation enthalpy (kJ/mol)
CSc1cc2cccc(N(C)C)c2[n-]1	N	1438

**C=CC(O)C(=O)CC1CC1**

ion formed	atom	deprotonation enthalpy (kJ/mol)
C=C[C-](O)C(=O)CC1CC1	C	1445
C=CC(O)C(=O)[CH-]C1CC1	C	1475
C=CC([O-])C(=O)CC1CC1	O	1512

**CCC(N)CC(=O)O**

ion formed	atom	deprotonation enthalpy (kJ/mol)
CCC(N)CC(=O)[O-]	O	1430
CCC(N)[CH-]C(=O)O	C	1526